Conformers, calculated (isolated molecules, atoms numbered as in the SMILES, hydrogens last, ±0.4 kJ/mol):

O=C(O)CON[C@]1(NC(=O)C2CCC2)C[C@](O)(F)CO1

conformer: shape | ΔE (kJ/mol)
1: O1-C2-O3-H21 -1°; O1-C2-C4-O5 -13°; C2-C4-O5-N6 -79°; C4-O5-N6-C7 148°; O5-N6-C7-N8 -62°; hydrogen bond N8-H···O1 1.96 Å; hydrogen bond O17-H···O10 1.87 Å | 0.00
2: O1-C2-O3-H21 -2°; O1-C2-C4-O5 154°; C2-C4-O5-N6 -67°; C4-O5-N6-C7 155°; O5-N6-C7-N8 -65° | 15.10
3: O1-C2-O3-H21 4°; O1-C2-C4-O5 -127°; C2-C4-O5-N6 86°; C4-O5-N6-C7 -115°; O5-N6-C7-N8 82° | 21.31
4: O1-C2-O3-H21 -179°; O1-C2-C4-O5 179°; C2-C4-O5-N6 177°; C4-O5-N6-C7 -112°; O5-N6-C7-N8 -47°; hydrogen bond O3-H···O5 1.92 Å; hydrogen bond N6-H···O10 2.25 Å | 24.07
5: O1-C2-O3-H21 -1°; O1-C2-C4-O5 -8°; C2-C4-O5-N6 169°; C4-O5-N6-C7 -108°; O5-N6-C7-N8 -47° | 27.13

O=C(O)CON[C@]1(NC(=O)C2CCC2)C[C@@](O)(F)CO1

1: O1-C2-O3-H21 -1°; O1-C2-C4-O5 -11°; C2-C4-O5-N6 -74°; C4-O5-N6-C7 148°; O5-N6-C7-N8 -67°; hydrogen bond N8-H···O1 1.93 Å | 0.00
2: O1-C2-O3-H21 1°; O1-C2-C4-O5 4°; C2-C4-O5-N6 70°; C4-O5-N6-C7 125°; O5-N6-C7-N8 171°; hydrogen bond O17-H···O5 1.97 Å | 9.29
3: O1-C2-O3-H21 177°; O1-C2-C4-O5 -172°; C2-C4-O5-N6 111°; C4-O5-N6-C7 -94°; O5-N6-C7-N8 -46°; hydrogen bond O3-H···O5 1.95 Å; hydrogen bond N6-H···O10 2.26 Å | 16.53
4: O1-C2-O3-H21 -180°; O1-C2-C4-O5 -173°; C2-C4-O5-N6 81°; C4-O5-N6-C7 160°; O5-N6-C7-N8 55°; hydrogen bond O3-H···O5 2.17 Å; hydrogen bond O3-H···O10 1.94 Å; hydrogen bond N6-H···O10 2.10 Å | 19.51
5: O1-C2-O3-H21 180°; O1-C2-C4-O5 -162°; C2-C4-O5-N6 -151°; C4-O5-N6-C7 128°; O5-N6-C7-N8 56°; hydrogen bond O3-H···O5 2.14 Å; hydrogen bond O3-H···O10 1.84 Å | 21.25